Computed effects of one substituent (gas phase, 298.15 K, from a machine-learned potential, ±2 kJ/mol):

**Bond dissociation enthalpy**

substituent: molecule, product, bond dissociation enthalpy (kJ/mol)
dimethylamino: COC(O)(C[N+](=O)[O-])N(C)C, COC([O])(C[N+](=O)[O-])N(C)C + [H], 440.8
H: COC(O)C[N+](=O)[O-], COC([O])C[N+](=O)[O-] + [H], 455.0
ethyl: CCC(O)(C[N+](=O)[O-])OC, CCC([O])(C[N+](=O)[O-])OC + [H], 460.6
chloromethyl: COC(O)(CCl)C[N+](=O)[O-], COC([O])(CCl)C[N+](=O)[O-] + [H], 466.0
4-fluorophenyl: COC(O)(C[N+](=O)[O-])c1ccc(F)cc1, COC([O])(C[N+](=O)[O-])c1ccc(F)cc1 + [H], 468.6
4-(trifluoromethyl)phenyl: COC(O)(C[N+](=O)[O-])c1ccc(C(F)(F)F)cc1, COC([O])(C[N+](=O)[O-])c1ccc(C(F)(F)F)cc1 + [H], 470.0
ethynyl: C#CC(O)(C[N+](=O)[O-])OC, C#CC([O])(C[N+](=O)[O-])OC + [H], 472.3
trifluoromethoxy: COC(O)(C[N+](=O)[O-])OC(F)(F)F, COC([O])(C[N+](=O)[O-])OC(F)(F)F + [H], 490.3

isopropyl: CC(C)CC(C)(C)CO, [CH2]C(C)(CO)CC(C)C + [H], 419.2
hydroxy: CC(C)(CO)CO, [CH2]C(C)(CO)CO + [H], 424.5
phenyl: CC(C)(CO)Cc1ccccc1, [CH2]C(C)(CO)Cc1ccccc1 + [H], 425.4
H: CC(C)(C)CO, [CH2]C(C)(C)CO + [H], 425.5
benzyl: CC(C)(CO)CCc1ccccc1, [CH2]C(C)(CO)CCc1ccccc1 + [H], 426.1
bromo: CC(C)(CO)CBr, [CH2]C(C)(CO)CBr + [H], 427.0
mercapto: CC(C)(CO)CS, [CH2]C(C)(CO)CS + [H], 427.6
acetamido: CC(=O)NCC(C)(C)CO, [CH2]C(C)(CO)CNC(C)=O + [H], 428.0
methoxy: COCC(C)(C)CO, [CH2]C(C)(CO)COC + [H], 428.1
carboxy: CC(C)(CO)CC(=O)O, [CH2]C(C)(CO)CC(=O)O + [H], 428.4
methylthio: CSCC(C)(C)CO, [CH2]C(C)(CO)CSC + [H], 428.6
vinyl: C=CCC(C)(C)CO, [CH2]C(C)(CO)CC=C + [H], 429.2

**Loss of hydrogen from the alcohol**

substituent: molecule, product, reaction enthalpy (kJ/mol)
aminomethyl: CC(C)(C)C(CO)CCN, CC(C)(C)C(C=O)CCN + [H][H], 56.7
isopropyl: CC(C)CC(CO)C(C)(C)C, CC(C)CC(C=O)C(C)(C)C + [H][H], 59.6
chloromethyl: CC(C)(C)C(CO)CCCl, CC(C)(C)C(C=O)CCCl + [H][H], 62.5
trifluoromethyl: CC(C)(C)C(CO)CC(F)(F)F, CC(C)(C)C(C=O)CC(F)(F)F + [H][H], 65.1
hydroxy: CC(C)(C)C(CO)CO, CC(C)(C)C(C=O)CO + [H][H], 66.6
H: CC(CO)C(C)(C)C, CC(C=O)C(C)(C)C + [H][H], 66.8
4-fluorophenyl: CC(C)(C)C(CO)Cc1ccc(F)cc1, CC(C)(C)C(C=O)Cc1ccc(F)cc1 + [H][H], 66.9